**Geometry, calculated (isolated molecules, Å, at the energy minimum)**

27
C7H15O3PS
H 0.396 1.580 1.685
H 0.585 2.918 -1.607
H 1.880 -3.499 -0.441
H 0.011 3.629 0.566
H -1.665 3.135 0.394
H 0.258 -0.575 3.065
O 1.083 -1.699 -1.094
H -1.129 3.160 -1.931
C -0.535 1.095 -1.501
C 1.243 -3.118 -1.237
H -1.242 1.054 1.295
H -0.342 -2.177 2.577
H 0.274 -3.610 -1.208
O -1.127 -1.802 0.239
C -0.420 2.610 -1.314
H 1.716 -3.278 -2.199
P 0.184 -1.162 0.086
H 1.293 -2.004 3.270
C -0.638 2.838 0.195
C 0.536 -1.541 2.647
H -0.065 0.744 -2.417
H 1.263 0.832 -0.414
S -2.317 0.702 -1.551
C -0.331 1.485 0.881
H -2.238 -0.554 -1.085
C 0.205 0.596 -0.253
O 1.124 -1.363 1.351

Structure: COP(=O)(OC)[C@@H]1CCC[C@@H]1S

27
C7H15O3PS
C -1.776 -1.452 1.552
H 1.814 2.172 -2.912
C -1.190 -0.838 -0.670
C -1.278 -0.006 1.661
H 3.543 -0.418 -0.179
H -3.229 -1.018 0.012
C -2.283 -1.557 0.118
C 1.229 2.238 -2.001
H -0.337 -1.508 -0.771
H -0.485 0.108 2.397
H -2.092 0.653 1.960
O 1.286 1.992 0.955
H -2.537 -1.687 2.294
S -1.766 -0.414 -2.334
C 3.023 -0.548 0.768
H -1.362 1.248 -0.127
H 3.265 -1.515 1.193
H 3.298 0.248 1.456
H -0.573 -0.045 -2.813
H -2.432 -2.578 -0.228
H -0.943 -2.144 1.693
O 1.294 0.946 -1.379
O 1.605 -0.543 0.551
C -0.819 0.369 0.224
H 1.641 2.993 -1.338
H 0.196 2.482 -2.246
P 0.909 0.821 0.163

Structure: COP(=O)(OC)[C@@H]1CCC[C@H]1S

29
C7H16NO4P
H 1.534 -0.780 -4.088
H -2.704 -2.494 1.994
P 1.409 0.353 -0.817
H 4.353 1.393 0.673
O 0.773 1.655 -1.016
H -0.700 -1.388 2.839
O 1.882 -0.367 -2.132
C -2.709 -0.430 1.234
H 3.150 2.388 -0.187
O 0.527 -0.737 -0.116
H -2.858 -0.027 2.239
H -2.158 -2.312 0.328
H -3.653 -0.359 0.694
C -1.589 0.355 0.552
C -0.289 -0.332 1.020
H -2.506 2.164 0.707
C 0.976 -0.392 -3.243
C 3.660 1.428 -0.159
H 4.194 1.261 -1.093
H 0.137 -1.049 -3.022
H 0.617 0.612 -3.455
C -0.711 -1.596 1.768
N -1.597 1.767 0.906
H 0.299 0.344 1.639
H -1.654 0.184 -0.529
H -0.023 -2.415 1.575
C -2.150 -1.848 1.316
O 2.713 0.372 0.056
H -0.925 2.249 0.318

Structure: COP(=O)(OC)O[C@@H]1CCC[C@H]1N

26
C8H15O2P
O -2.445 -1.457 -1.435
C 0.679 -2.568 -0.545
H 1.507 -2.351 -1.219
C -1.020 0.426 -1.031
H 1.141 0.324 -0.951
H 0.369 2.914 -0.952
C -0.295 2.591 -0.147
H 2.096 -0.372 2.226
C -2.104 -0.573 -0.684
H -0.185 1.323 1.594
H 1.408 1.758 0.966
H 0.866 -3.512 -0.036
P 0.496 -1.276 0.694
C 0.387 1.509 0.682
C 0.320 0.274 -0.231
O -0.613 -1.495 1.648
H -2.597 -0.436 0.291
H 2.331 -2.105 1.966
H -2.289 1.817 0.040
C 2.116 -1.157 1.473
H -1.930 2.342 -1.600
C -1.506 1.861 -0.721
H 2.898 -0.946 0.744
H -0.816 0.293 -2.092
H -0.569 3.469 0.436
H -0.244 -2.654 -1.117

Structure: CP(C)(=O)[C@@H]1CCC[C@@H]1C=O

28
C8H17O2P
C 0.469 0.113 0.219
H -0.316 3.785 -0.414
H -2.432 -0.318 -0.626
C -1.220 -1.783 -0.292
H 2.197 0.533 -1.056
H 1.021 3.058 0.505
O -2.447 -1.121 -0.078
H 1.521 -2.223 -1.707
H 1.820 -1.986 1.292
H 0.925 -3.206 0.396
H -0.928 -1.724 -1.346
C 1.160 -2.143 0.438
C -0.091 -1.273 0.603
C 0.330 2.913 -0.324
C 1.832 -1.630 -0.847
H 0.890 2.798 -1.250
H -0.834 1.907 2.294
H -2.153 0.860 1.709
H 2.916 -1.702 -0.787
H -2.195 2.604 1.386
C 1.362 -0.165 -1.008
C -1.545 1.736 1.487
H 1.103 0.444 1.051
H -0.458 -1.280 1.631
H 0.784 -0.042 -1.924
P -0.703 1.459 -0.077
H -1.383 -2.836 -0.057
O -1.626 1.223 -1.220

Structure: CP(C)(=O)[C@@H]1CCC[C@@H]1CO